**Geometry and vibrations of C=CC[C@H]1[C@H]2CCC[C@@H]12, C9H14, computed (isolated molecules, Å, at the energy minimum)**

Harmonic vibrations (cm^-1): 48, 110, 133, 142, 224, 268, 406, 468, 541, 578, 672, 703, 764, 784, 812, 884, 890, 909, 924, 936, 958, 997, 1023, 1027, 1036, 1056, 1089, 1111, 1121, 1136, 1193, 1212, 1243, 1255, 1271, 1312, 1327, 1328, 1337, 1346, 1370, 1397, 1451, 1470, 1477, 1500, 1503, 1529, 1691, 3021, 3043, 3045, 3070, 3076, 3084, 3088, 3114, 3136, 3141, 3155, 3168, 3180, 3241
Zero-point energy: 130.8 kcal/mol
Entropy at 298.15 K (vibrations below 60 cm^-1 counted as 60): 384.8 J/(mol K)
Rotational constants (GHz): 2.949, 1.185, 1.138

23
C9H14
H 1.622 -0.957 1.622
H -0.389 -1.927 2.716
C 1.205 0.521 -1.105
H -0.383 -0.660 -2.196
H -0.563 1.877 1.037
C 0.648 -0.767 1.160
H -1.033 -2.518 -0.216
H 1.697 2.037 0.386
C -0.316 -1.815 1.639
H 1.969 0.418 -1.862
C -0.157 -0.101 -1.298
C -1.066 -2.595 0.861
H 0.331 0.199 1.556
H -1.935 0.364 -0.129
C 1.027 1.881 -0.461
C -0.456 1.984 -0.041
H 1.284 -1.618 -0.726
H -1.760 1.260 -1.628
H 1.265 2.647 -1.200
C 0.824 -0.718 -0.335
H -0.867 2.961 -0.292
C -1.210 0.856 -0.778
H -1.736 -3.326 1.291